Computed deprotonation enthalpies of C#CC1CCCC(C(C)(C)C)O1 (gas phase, 298.15 K, machine-learned potential, ±0.02 eV)

ion formed: atom | deprotonation enthalpy (eV)
[C-]#CC1CCCC(C(C)(C)C)O1: C | 16.152